Computed forces (±9 meV/Å), one bond to hydrogen stretched or pressed. Atoms in the order of the SMILES, hydrogens last

molecule,bond,relaxed length (Å),length (Å),"force on H, away from its neighbour (meV/Å)",energy above the relaxed shape (meV)
COCCO[SiH2]c1ccncc1,C12–H25,1.084,1.191,-2746,164